**Computed electron affinities of radicals (gas phase, 298.15 K, ±0.5 kcal/mol)**

| radical | anion | electron affinity (kcal/mol) |
| --- | --- | --- |
| C[C]1CC(C2CC2)CCC1=O | C[C-]1CC(C2CC2)CCC1=O | 34.7 |
| CC1CC(C2CC2)C[CH]C1=O | CC1CC(C2CC2)C[CH-]C1=O | 38.0 |
| CC(C)C1C(C)(C(F)(F)F)CCC(C)(C)C1(Br)C([NH])=O | CC(C)C1C(C)(C(F)(F)F)CCC(C)(C)C1(Br)C([NH-])=O | 76.9 |